A relaxed molecule: calculated positions (Å); atoms in the order of the SMILES, hydrogens last

COC(=O)CC(=N)CC(=O)O:

Bonds of each atom but hydrogen, with their lengths:
C1: O2 1.438, H12 1.086, H13 1.083, H14 1.085
O2: C1 1.438, C3 1.334
C3: O2 1.334, O4 1.207, C5 1.505
O4: C3 1.207
C5: C3 1.505, C6 1.514, H15 1.094, H16 1.089
C6: C5 1.514, N7 1.271, C8 1.505
N7: C6 1.271, H17 1.018
C8: C6 1.505, C9 1.529, H18 1.091, H19 1.093
C9: C8 1.529, O10 1.203, O11 1.325
O10: C9 1.203
O11: C9 1.325, H20 0.990

Double bonds: C3=O4, C6=N7, C9=O10

Angles: C1–O2–C3 115°, O2–C3–O4 124°, O2–C3–C5 111°, O4–C3–C5 126°, C3–C5–C6 116°, C5–C6–N7 126°, C5–C6–C8 113°, N7–C6–C8 121°, C6–C8–C9 120°, C8–C9–O10 119°, C8–C9–O11 118°, O10–C9–O11 123°

20
COC(=O)CC(=N)CC(=O)O
C 3.803 0.215 0.732
O 2.615 -0.464 0.291
C 1.575 0.337 0.051
O 1.604 1.534 0.206
C 0.402 -0.453 -0.464
C -0.972 0.106 -0.162
N -1.227 1.288 0.228
C -2.080 -0.892 -0.369
C -3.536 -0.426 -0.368
O -4.400 -1.187 -0.717
O -3.794 0.806 0.047
H 4.118 0.938 -0.015
H 4.547 -0.562 0.857
H 3.614 0.727 1.670
H 0.506 -0.516 -1.551
H 0.473 -1.477 -0.101
H -0.383 1.849 0.325
H -1.925 -1.428 -1.306
H -2.004 -1.653 0.412
H -2.935 1.260 0.235